**Bond dissociation enthalpy by substituent (calculated, isolated molecules, 298.15 K, machine-learned potential, ±0.6 kcal/mol)**

substituent	molecule	product	bond dissociation enthalpy (kcal/mol)
2-furyl	CC(C)(C)C(O)(O)Cc1ccco1	CC(C)(C)[C](O)O + [CH2]c1ccco1	72.3
4-aminophenyl	CC(C)(C)C(O)(O)Cc1ccc(N)cc1	CC(C)(C)[C](O)O + [CH2]c1ccc(N)cc1	75.5
4-fluorophenyl	CC(C)(C)C(O)(O)Cc1ccc(F)cc1	CC(C)(C)[C](O)O + [CH2]c1ccc(F)cc1	76.3
4-pyridyl	CC(C)(C)C(O)(O)Cc1ccncc1	CC(C)(C)[C](O)O + [CH2]c1ccncc1	76.8
methylthio	CSCC(O)(O)C(C)(C)C	[CH2]SC + CC(C)(C)[C](O)O	81.5
H	CC(C)(C)C(C)(O)O	CC(C)(C)[C](O)O + [CH3]	87.5

substituent	molecule	product	bond dissociation enthalpy (kcal/mol)
2-furyl	O=[N+]([O-])OCc1ccco1	[O][N+](=O)[O-] + [CH2]c1ccco1	66.0
2-thienyl	O=[N+]([O-])OCc1cccs1	[O][N+](=O)[O-] + [CH2]c1cccs1	67.0
vinyl	C=CCO[N+](=O)[O-]	[CH2]C=C + [O][N+](=O)[O-]	67.5
ethynyl	C#CCO[N+](=O)[O-]	C#C[CH2] + [O][N+](=O)[O-]	67.5
4-nitrophenyl	O=[N+]([O-])OCc1ccc([N+](=O)[O-])cc1	[O][N+](=O)[O-] + [CH2]c1ccc([N+](=O)[O-])cc1	68.2
4-cyanophenyl	N#Cc1ccc(CO[N+](=O)[O-])cc1	[CH2]c1ccc(C#N)cc1 + [O][N+](=O)[O-]	68.3
propynyl	CC#CCO[N+](=O)[O-]	[CH2]C#CC + [O][N+](=O)[O-]	68.4
4-(trifluoromethyl)phenyl	O=[N+]([O-])OCc1ccc(C(F)(F)F)cc1	[O][N+](=O)[O-] + [CH2]c1ccc(C(F)(F)F)cc1	69.3
isopropenyl	C=C(C)CO[N+](=O)[O-]	[CH2]C(=C)C + [O][N+](=O)[O-]	69.3
phenyl	O=[N+]([O-])OCc1ccccc1	[O][N+](=O)[O-] + [CH2]c1ccccc1	70.2
4-methylphenyl	Cc1ccc(CO[N+](=O)[O-])cc1	[CH2]c1ccc(C)cc1 + [O][N+](=O)[O-]	70.3
4-aminophenyl	Nc1ccc(CO[N+](=O)[O-])cc1	[CH2]c1ccc(N)cc1 + [O][N+](=O)[O-]	70.3
4-methoxyphenyl	COc1ccc(CO[N+](=O)[O-])cc1	[CH2]c1ccc(OC)cc1 + [O][N+](=O)[O-]	70.5
formyl	O=CCO[N+](=O)[O-]	[CH2]C=O + [O][N+](=O)[O-]	72.2
acetyl	CC(=O)CO[N+](=O)[O-]	[CH2]C(C)=O + [O][N+](=O)[O-]	74.6
methylthio	CSCO[N+](=O)[O-]	[CH2]SC + [O][N+](=O)[O-]	74.7
methoxycarbonyl	COC(=O)CO[N+](=O)[O-]	[CH2]C(=O)OC + [O][N+](=O)[O-]	75.8
dimethylphosphino	CP(C)CO[N+](=O)[O-]	[CH2]P(C)C + [O][N+](=O)[O-]	76.7
silyl	O=[N+]([O-])OC[SiH3]	[O][N+](=O)[O-] + [CH2][SiH3]	76.8
carbamoyl	NC(=O)CO[N+](=O)[O-]	[CH2]C(N)=O + [O][N+](=O)[O-]	77.6
dihydroxyboryl	O=[N+]([O-])OCB(O)O	[O][N+](=O)[O-] + [CH2]B(O)O	78.2
oxiranyl	O=[N+]([O-])OCC1CO1	[O][N+](=O)[O-] + [CH2]C1CO1	78.8
chloro	O=[N+]([O-])OCCl	[O][N+](=O)[O-] + [CH2]Cl	78.8
dimethylamino	CN(C)CO[N+](=O)[O-]	[CH2]N(C)C + [O][N+](=O)[O-]	78.9
trifluoromethyl	O=[N+]([O-])OCC(F)(F)F	[O][N+](=O)[O-] + [CH2]C(F)(F)F	79.0
chloromethyl	O=[N+]([O-])OCCCl	[O][N+](=O)[O-] + [CH2]CCl	80.8
H	CO[N+](=O)[O-]	[CH3] + [O][N+](=O)[O-]	81.4
fluoromethyl	O=[N+]([O-])OCCF	[O][N+](=O)[O-] + [CH2]CF	81.7
carboxymethyl	O=C(O)CCO[N+](=O)[O-]	[CH2]CC(=O)O + [O][N+](=O)[O-]	82.0
cyclobutyl	O=[N+]([O-])OCC1CCC1	[O][N+](=O)[O-] + [CH2]C1CCC1	82.6
2-oxopropyl	CC(=O)CCO[N+](=O)[O-]	[CH2]CC(C)=O + [O][N+](=O)[O-]	82.7
acetoxy	CC(=O)OCO[N+](=O)[O-]	[CH2]OC(C)=O + [O][N+](=O)[O-]	83.3
allyl	C=CCCO[N+](=O)[O-]	[CH2]CC=C + [O][N+](=O)[O-]	83.3
methyl	CCO[N+](=O)[O-]	[CH2]C + [O][N+](=O)[O-]	83.4
ethyl	CCCO[N+](=O)[O-]	[CH2]CC + [O][N+](=O)[O-]	83.7
methoxy	COCO[N+](=O)[O-]	[CH2]OC + [O][N+](=O)[O-]	83.8
isopropyl	CC(C)CO[N+](=O)[O-]	[CH2]C(C)C + [O][N+](=O)[O-]	84.0
aminomethyl	NCCO[N+](=O)[O-]	[CH2]CN + [O][N+](=O)[O-]	84.1
2-hydroxyethyl	O=[N+]([O-])OCCCO	[O][N+](=O)[O-] + [CH2]CCO	84.2
tert-butyl	CC(C)(C)CO[N+](=O)[O-]	[CH2]C(C)(C)C + [O][N+](=O)[O-]	84.4

substituent	molecule	product	bond dissociation enthalpy (kcal/mol)
dimethylamino	CN(C)c1ccc2nc(C=O)[nH]c2c1	CN(C)c1ccc2c(c1)[N]C(C=O)=N2 + [H]	94.1
amino	Nc1ccc2nc(C=O)[nH]c2c1	Nc1ccc2c(c1)[N]C(C=O)=N2 + [H]	96.1
methylthio	CSc1ccc2nc(C=O)[nH]c2c1	CSc1ccc2c(c1)[N]C(C=O)=N2 + [H]	98.3
methoxy	COc1ccc2nc(C=O)[nH]c2c1	COc1ccc2c(c1)[N]C(C=O)=N2 + [H]	99.7
hydroxy	O=Cc1nc2ccc(O)cc2[nH]1	O=CC1=Nc2ccc(O)cc2[N]1 + [H]	100.3
mercapto	O=Cc1nc2ccc(S)cc2[nH]1	O=CC1=Nc2ccc(S)cc2[N]1 + [H]	100.8
acetamido	CC(=O)Nc1ccc2nc(C=O)[nH]c2c1	CC(=O)Nc1ccc2c(c1)[N]C(C=O)=N2 + [H]	101.5
vinyl	C=Cc1ccc2nc(C=O)[nH]c2c1	C=Cc1ccc2c(c1)[N]C(C=O)=N2 + [H]	101.6
isopropyl	CC(C)c1ccc2nc(C=O)[nH]c2c1	CC(C)c1ccc2c(c1)[N]C(C=O)=N2 + [H]	103.3
ethyl	CCc1ccc2nc(C=O)[nH]c2c1	CCc1ccc2c(c1)[N]C(C=O)=N2 + [H]	103.3
methyl	Cc1ccc2nc(C=O)[nH]c2c1	Cc1ccc2c(c1)[N]C(C=O)=N2 + [H]	103.4
acetoxy	CC(=O)Oc1ccc2nc(C=O)[nH]c2c1	CC(=O)Oc1ccc2c(c1)[N]C(C=O)=N2 + [H]	103.5
ethynyl	C#Cc1ccc2nc(C=O)[nH]c2c1	C#Cc1ccc2c(c1)[N]C(C=O)=N2 + [H]	103.5
benzyl	O=Cc1nc2ccc(Cc3ccccc3)cc2[nH]1	O=CC1=Nc2ccc(Cc3ccccc3)cc2[N]1 + [H]	103.6
fluoro	O=Cc1nc2ccc(F)cc2[nH]1	O=CC1=Nc2ccc(F)cc2[N]1 + [H]	103.8
aminomethyl	NCc1ccc2nc(C=O)[nH]c2c1	NCc1ccc2c(c1)[N]C(C=O)=N2 + [H]	103.8
chloro	O=Cc1nc2ccc(Cl)cc2[nH]1	O=CC1=Nc2ccc(Cl)cc2[N]1 + [H]	104.1
hydroxymethyl	O=Cc1nc2ccc(CO)cc2[nH]1	O=CC1=Nc2ccc(CO)cc2[N]1 + [H]	104.3
bromo	O=Cc1nc2ccc(Br)cc2[nH]1	O=CC1=Nc2ccc(Br)cc2[N]1 + [H]	104.3
tert-butyl	CC(C)(C)c1ccc2nc(C=O)[nH]c2c1	CC(C)(C)c1ccc2c(c1)[N]C(C=O)=N2 + [H]	104.5
cyclopropyl	O=Cc1nc2ccc(C3CC3)cc2[nH]1	O=CC1=Nc2ccc(C3CC3)cc2[N]1 + [H]	104.8
H	O=Cc1nc2ccccc2[nH]1	O=CC1=Nc2ccccc2[N]1 + [H]	105.0
phenyl	O=Cc1nc2ccc(-c3ccccc3)cc2[nH]1	O=CC1=Nc2ccc(-c3ccccc3)cc2[N]1 + [H]	105.1
acetyl	CC(=O)c1ccc2nc(C=O)[nH]c2c1	CC(=O)c1ccc2c(c1)[N]C(C=O)=N2 + [H]	105.5
carbamoyl	NC(=O)c1ccc2nc(C=O)[nH]c2c1	NC(=O)c1ccc2c(c1)[N]C(C=O)=N2 + [H]	105.7
methoxycarbonyl	COC(=O)c1ccc2nc(C=O)[nH]c2c1	COC(=O)c1ccc2c(c1)[N]C(C=O)=N2 + [H]	105.7
carboxy	O=Cc1nc2ccc(C(=O)O)cc2[nH]1	O=CC1=Nc2ccc(C(=O)O)cc2[N]1 + [H]	106.1
formyl	O=Cc1ccc2nc(C=O)[nH]c2c1	O=CC1=Nc2ccc(C=O)cc2[N]1 + [H]	106.1
trifluoromethyl	O=Cc1nc2ccc(C(F)(F)F)cc2[nH]1	O=CC1=Nc2ccc(C(F)(F)F)cc2[N]1 + [H]	106.8
methylsulfonyl	CS(=O)(=O)c1ccc2nc(C=O)[nH]c2c1	CS(=O)(=O)c1ccc2c(c1)[N]C(C=O)=N2 + [H]	107.3
cyano	N#Cc1ccc2nc(C=O)[nH]c2c1	N#Cc1ccc2c(c1)[N]C(C=O)=N2 + [H]	107.4
nitro	O=Cc1nc2ccc([N+](=O)[O-])cc2[nH]1	O=CC1=Nc2ccc([N+](=O)[O-])cc2[N]1 + [H]	107.7